Calculated positions (Å), relaxed positions (Å), forces (eV/Å, ±0.009) and work on the way back, half of force times distance (eV), distorted molecules. Atoms in the order of the SMILES, hydrogens last

**C/N=C(/C[SiH3])CC#N**

atom x y z x0 y0 z0 Fx Fy Fz work
C1 -1.434 0.942 -1.790 -1.386 1.032 -1.820 2.598 4.445 -0.253 0.266
N2 -0.696 1.203 -0.489 -0.752 1.284 -0.540 -3.256 0.878 -3.285 0.210
C3 -0.610 0.180 0.208 -0.477 0.321 0.240 4.513 2.544 2.099 0.513
C4 0.336 0.598 1.454 0.242 0.593 1.525 -2.794 -0.552 3.231 0.247
Si5 2.135 0.096 1.558 2.059 0.093 1.457 -1.001 -1.343 -1.512 0.116
C6 -0.837 -1.240 -0.212 -0.789 -1.150 -0.049 3.523 1.291 3.903 0.461
C7 0.154 -1.658 -1.146 -0.016 -1.652 -1.184 1.844 -1.607 -8.093 -0.008
N8 0.647 -1.913 -2.255 0.607 -2.017 -2.086 -2.190 1.270 6.377 0.517
H9 -2.076 1.830 -2.047 -2.008 1.887 -2.072 0.569 -0.906 0.494 -0.013
H10 -1.972 0.076 -1.887 -2.003 0.131 -1.852 -1.144 -2.179 -0.057 -0.043
H11 -0.578 0.997 -2.503 -0.616 0.938 -2.586 -0.869 -0.396 -0.002 0.028
H12 -0.249 0.031 2.332 -0.228 0.048 2.348 1.380 1.221 -1.106 0.016
H13 0.333 1.784 1.802 0.184 1.660 1.738 -0.554 -2.993 -1.485 0.274
H14 2.783 0.393 2.823 2.681 0.354 2.768 0.025 -0.095 0.418 -0.011
H15 2.672 0.944 0.513 2.748 0.862 0.407 0.709 0.075 -0.344 0.042
H16 2.141 -1.406 1.124 2.160 -1.350 1.153 0.386 1.145 0.535 0.043
H17 -0.530 -1.618 0.750 -0.558 -1.762 0.821 -0.442 -1.479 0.391 0.127
H18 -1.834 -1.296 -0.313 -1.849 -1.274 -0.270 -3.294 -1.319 -1.313 -0.018

Sum of the work: 2.769 eV. Energy above the relaxed shape: 2.842 eV

**COC/C=C/c1cccc([N+](=O)[O-])c1**

atom x y z x0 y0 z0 Fx Fy Fz work
C1 1.837 0.024 4.404 1.831 0.016 4.397 0.619 -0.512 -0.890 0.003
O2 1.397 -0.077 3.024 1.412 -0.098 3.056 1.965 -1.137 2.038 0.059
C3 0.276 0.648 2.857 0.252 0.655 2.821 -1.726 1.185 -1.742 0.056
C4 -0.171 0.526 1.405 -0.178 0.539 1.398 -0.517 1.208 1.106 0.006
C5 0.483 -0.159 0.493 0.468 -0.181 0.478 -0.162 -0.801 -1.409 0.021
C6 0.071 -0.322 -0.933 0.085 -0.309 -0.933 -0.520 0.913 1.057 0.002
C7 0.923 -0.919 -1.820 0.958 -0.946 -1.820 2.517 -1.637 -0.044 0.066
C8 0.633 -1.093 -3.172 0.654 -1.079 -3.170 1.061 -0.057 0.522 0.011
C9 -0.528 -0.575 -3.647 -0.540 -0.582 -3.671 -0.809 -0.246 -2.246 0.033
C10 -1.398 0.051 -2.812 -1.403 0.042 -2.781 -0.177 0.487 2.324 0.034
N11 -2.655 0.574 -3.303 -2.677 0.572 -3.289 -1.631 0.264 -0.517 0.014
O12 -2.918 0.446 -4.510 -2.904 0.447 -4.484 0.460 0.154 1.066 0.017
O13 -3.441 1.081 -2.484 -3.432 1.106 -2.490 0.899 -0.396 -0.763 0.001
C14 -1.127 0.176 -1.437 -1.122 0.186 -1.436 -0.682 0.501 -0.484 0.001
H15 1.097 -0.353 5.103 1.060 -0.349 5.082 -0.444 0.111 -0.040 0.009
H16 2.721 -0.619 4.536 2.726 -0.588 4.511 -0.260 0.403 -0.332 0.010
H17 2.089 1.063 4.628 2.062 1.055 4.650 -0.041 -0.074 0.071 0.002
H18 -0.570 0.291 3.454 -0.562 0.315 3.478 0.053 0.077 0.375 0.006
H19 0.458 1.723 3.081 0.429 1.713 3.064 -0.267 -0.355 0.030 0.005
H20 -1.059 1.114 1.151 -1.071 1.100 1.145 0.202 -0.253 0.074 0.000
H21 1.358 -0.711 0.774 1.365 -0.708 0.779 0.341 -0.089 0.131 0.001
H22 1.896 -1.324 -1.413 1.893 -1.337 -1.440 -1.149 0.509 -0.570 0.006
H23 1.333 -1.565 -3.856 1.348 -1.573 -3.833 -0.126 0.022 0.309 0.003
H24 -0.815 -0.671 -4.692 -0.809 -0.667 -4.711 0.164 0.030 0.210 -0.001
H25 -1.843 0.704 -0.804 -1.848 0.671 -0.803 0.232 -0.307 -0.275 0.004

Sum of the work: 0.370 eV. Energy above the relaxed shape: 0.370 eV

**C=CCN**

atom x y z x0 y0 z0 Fx Fy Fz work
C1 -0.913 0.609 -1.136 -0.899 0.617 -1.093 0.913 -0.560 3.316 0.075
C2 -0.764 0.475 0.239 -0.774 0.499 0.228 -1.383 1.365 -3.213 0.041
C3 0.321 -0.212 0.918 0.330 -0.234 0.939 1.658 -0.714 2.001 0.036
N4 1.378 -0.842 0.120 1.336 -0.889 0.120 -2.624 -2.952 0.183 0.124
H5 -0.170 0.187 -1.781 -0.184 0.174 -1.770 0.089 -0.138 -0.391 -0.002
H6 -1.721 1.165 -1.534 -1.723 1.163 -1.530 -0.557 0.316 -0.346 0.000
H7 -1.502 0.981 0.862 -1.515 0.962 0.873 0.121 -0.250 -0.009 0.002
H8 0.865 0.470 1.628 0.839 0.465 1.606 -0.712 -0.308 -0.557 0.016
H9 -0.118 -0.995 1.607 -0.117 -0.986 1.593 0.484 0.638 -0.735 0.008
H10 0.868 -1.551 -0.496 0.901 -1.559 -0.500 1.322 1.265 0.887 0.015
H11 1.833 -0.213 -0.467 1.805 -0.212 -0.467 0.688 1.336 -1.138 -0.009

Sum of the work: 0.307 eV. Energy above the relaxed shape: 0.315 eV